Computed bond dissociation enthalpies (isolated molecules, 298.15 K, ±1.9 kJ/mol)

CCCC(=O)CC

| bond | radicals formed | bond dissociation enthalpy (kJ/mol) |
| --- | --- | --- |
| C-C | methyl radical ([CH3]) + [CH2]CC(=O)CC | 374.5 |
| C-C | ethyl radical ([CH2]C) + [CH2]C(=O)CC | 349.2 |
| C-C | [CH2]CC + CC[C]=O | 350.6 |
| C-C | CCC[C]=O + ethyl radical ([CH2]C) | 349.5 |
| C-C | [CH2]C(=O)CCC + methyl radical ([CH3]) | 353.9 |
| C-H | [CH2]CCC(=O)CC + hydrogen atom ([H]) | 424.6 |
| C-H | C[CH]CC(=O)CC + hydrogen atom ([H]) | 412.8 |
| C-H | CC[CH]C(=O)CC + hydrogen atom ([H]) | 385.4 |
| C-H | C[CH]C(=O)CCC + hydrogen atom ([H]) | 382.7 |
| C-H | [CH2]CC(=O)CCC + hydrogen atom ([H]) | 425.1 |

CCCC(=O)CC#N

| bond | radicals formed | bond dissociation enthalpy (kJ/mol) |
| --- | --- | --- |
| C-C | methyl radical ([CH3]) + [CH2]CC(=O)CC#N | 375.3 |
| C-C | ethyl radical ([CH2]C) + [CH2]C(=O)CC#N | 347.7 |
| C-C | [CH2]CC + N#CC[C]=O | 363.4 |
| C-C | CCC[C]=O + [CH2]C#N | 313.5 |
| C-C | [CH2]C(=O)CCC + [C]#N | 472.8 |
| C-H | [CH2]CCC(=O)CC#N + hydrogen atom ([H]) | 425.4 |
| C-H | C[CH]CC(=O)CC#N + hydrogen atom ([H]) | 413.9 |
| C-H | CC[CH]C(=O)CC#N + hydrogen atom ([H]) | 380.5 |
| C-H | CCCC(=O)[CH]C#N + hydrogen atom ([H]) | 373.7 |